# Geometry (computed, isolated molecules, Å, at the energy minimum)

## CN(CO)c1cnc[nH]1, C5H9N3O

18
CN(CO)c1cnc[nH]1
H -0.5540 -1.6956 1.9433
H 1.8861 -1.4649 0.4303
O -2.0575 -0.4176 1.3054
C -0.8421 -1.1005 1.0758
N 0.2345 -0.1723 0.8074
H 2.1911 0.5806 -1.3331
N -1.0163 0.8637 -0.9833
H -1.0450 -1.7649 0.2313
H 2.2724 0.1380 1.0760
C 1.1314 0.7536 -1.3796
N 0.5483 1.3870 -2.4610
H -1.4946 1.8440 -2.8247
H 1.5537 -1.0779 2.1347
C 0.1729 0.4281 -0.4550
H -1.9011 0.1906 2.0335
C 1.5584 -0.6810 1.1225
H -1.9085 0.7597 -0.5310
C -0.7296 1.4292 -2.1924

Rotational constants (GHz): 2.897, 1.372, 0.965

## CN(CO)c1cnccn1, C6H9N3O

19
CN(CO)c1cnccn1
H 1.7470 -0.0968 1.6762
C -1.3232 0.7815 -0.7319
N 1.0575 0.7131 -0.5602
H 2.0498 -1.3425 -0.1157
H -1.6138 -1.8932 0.3961
H -2.2951 0.4623 -0.3847
H 0.9238 -1.4839 2.4254
C 1.0639 1.5468 -1.6055
C 1.1044 -0.9556 1.4943
H -1.1538 -1.9244 2.1021
H -2.2038 -0.6443 1.5102
C -0.1393 0.3422 -0.0947
C -1.3517 -1.2728 1.2565
C -0.0959 1.9944 -2.2070
N -0.1672 -0.4692 1.0123
O 1.7334 -1.8683 0.6264
N -1.3002 1.5991 -1.7698
H -0.0705 2.6636 -3.0542
H 2.0348 1.8480 -1.9758

Rotational constants (GHz): 2.615, 1.050, 0.796

## CN(CO)c1nncc(Cl)n1, C5H7ClN4O

18
CN(CO)c1nncc(Cl)n1
Cl 1.5491 0.2954 3.7868
H -1.2400 0.8023 -2.5855
O -1.4664 -1.0955 -1.9671
H -2.3457 1.1805 0.0957
N 0.4663 0.4418 1.4257
H -0.8864 -1.7834 -1.6222
H -0.9798 2.1658 0.6464
C 0.3125 -0.0422 0.1724
H -1.5984 2.3580 -1.0005
C 1.2885 -0.2391 2.1707
H 2.6410 -1.9402 2.3267
C -0.6896 0.0710 -2.0017
N 0.8705 -1.1786 -0.2939
C 1.9522 -1.3829 1.7130
N 1.7120 -1.8324 0.4925
C -1.4043 1.6450 -0.2036
N -0.4593 0.6548 -0.6931
H 0.2777 -0.1202 -2.4625

Rotational constants (GHz): 2.031, 0.588, 0.474

## CN(COC(=O)c1[nH]ccc1C(N)=O)c1cncc2ncnnc12, C14H13N7O3

37
CN(COC(=O)c1[nH]ccc1C(N)=O)c1cncc2ncnnc12
C 2.3013 0.5443 -0.0691
N 1.8511 -0.5660 0.5972
N -1.8970 0.5026 -1.3403
H -4.3126 1.3004 -0.9173
C 3.6979 0.5383 0.0018
C 4.0600 -0.6116 0.7354
C -1.2893 -0.5116 -2.1967
N -4.9239 0.2164 0.7474
C 1.3217 1.4302 -0.6805
H -0.4548 -1.0317 -1.7240
H 2.7458 -2.1922 1.6151
C -4.6037 -0.7016 1.6203
N 4.3421 2.4861 -1.2978
O 5.9136 1.2915 -0.2013
N -3.0425 -2.2647 2.5621
C 2.9013 -1.2745 1.0768
H 5.0547 3.1033 -1.6402
C -1.8240 -2.7416 2.5020
H 5.0707 -0.8922 0.9701
O 0.0818 1.1365 -0.2333
C -2.7331 0.0370 -0.2944
C -3.3290 -1.3286 1.6319
C 4.7439 1.4708 -0.5050
C -1.0442 1.5948 -1.0230
C -4.0010 0.5585 -0.1949
H -1.5295 -3.4989 3.2136
H -0.6559 2.0514 -1.9288
H 0.8753 -0.8293 0.6411
H -0.9379 -0.0219 -3.1036
H -1.5816 2.3247 -0.4244
H -5.3351 -0.9947 2.3629
O 1.5380 2.3053 -1.4930
H -2.0481 -1.2400 -2.4737
N -1.1169 -1.4803 0.7204
H 3.3757 2.6025 -1.5628
C -2.3689 -0.9440 0.6772
N -0.8461 -2.3694 1.6289

Rotational constants (GHz): 0.522, 0.141, 0.117

## CN(COC(=O)c1ccccn1)c1ccccc1NN, C14H16N4O2

36
CN(COC(=O)c1ccccn1)c1ccccc1NN
C -0.6671 2.8898 -3.6572
N 1.1416 2.2780 -1.6140
H -2.8805 -2.5637 2.3445
C 0.0051 0.9592 2.0462
H -2.1309 -3.8300 3.0605
C -0.6785 1.7039 -0.1011
O -1.8233 1.3644 0.0743
H 2.7269 -0.9458 2.2866
H -2.1688 2.3534 -2.1902
H -0.8672 -3.6432 -1.6178
N -2.2038 -2.8217 3.0566
H 1.1032 3.3167 -4.8130
N -0.9418 -2.2813 2.7440
C -0.5066 -2.9519 -0.8690
C 0.7014 2.9964 -3.8629
H -1.3659 3.1260 -4.4467
H 2.6151 0.5284 1.3025
H 2.4128 0.6139 3.0589
C 2.2158 0.0071 2.1761
H -1.7009 -3.8197 0.6857
C 0.4301 -1.9857 -1.2068
C -0.5355 -2.1727 1.4210
O 0.2753 1.7125 0.8338
C -0.9866 -3.0494 0.4329
H 0.8045 -1.9109 -2.2174
C -0.1780 2.1828 -1.4317
C 0.8724 -1.0964 -0.2302
C -1.1197 2.4694 -2.4152
H 1.5758 -0.3158 -0.4878
H -0.7263 -1.4700 3.2969
H 2.6315 2.7432 -2.9459
C 0.3936 -1.1751 1.0715
H -1.0571 0.7334 2.0772
H 0.2952 1.6150 2.8626
N 0.7792 -0.2374 2.0903
C 1.5592 2.6771 -2.8153

Rotational constants (GHz): 0.630, 0.220, 0.206

## CN(COC(=O)c1cccnc1)[C@@]1([N+](=O)[O-])C[C@@H]2CCN[C@@H]2C1, C15H20N4O4

43
CN(COC(=O)c1cccnc1)[C@@]1([N+](=O)[O-])C[C@@H]2CCN[C@@H]2C1
H 0.5069 1.8167 -2.0685
H -1.8546 1.6074 4.1775
H -4.2155 5.1886 3.9579
C -1.7105 -0.0834 -0.4630
H -0.8111 0.9417 -2.8725
H 4.2058 -3.7550 -0.7282
H -1.6404 -0.9792 0.1407
H 3.7689 -0.8024 -0.1472
C -3.0169 3.4296 4.2663
C -2.0163 1.0188 1.5891
C 0.5996 -0.6448 -1.0163
C 0.7131 -1.6262 0.1488
N 2.1378 -3.5040 -0.6842
H 1.3704 -3.5411 -1.3450
H -2.9010 3.5922 5.3275
H -1.1635 2.1386 -1.6101
H 3.3904 -4.2266 -2.2190
C 2.0118 -0.0889 -1.1851
N 0.2049 -1.4555 -2.3108
H 2.5317 -2.3986 1.0346
C -0.4682 1.3631 -1.9201
C 3.5771 -2.0489 -1.9093
H 2.0786 0.7488 -0.4902
H -0.0593 -2.3907 0.1446
H -2.3774 -0.2482 -1.3111
C -3.7549 4.3242 3.4974
C -3.3933 3.1350 1.5890
C 2.9732 -1.2128 -0.7671
O -1.3086 0.2154 2.1424
O -2.3513 0.9581 0.2862
C -2.4416 2.3375 3.6393
H 3.0097 -1.9035 -2.8287
H -3.5587 3.0366 0.5256
C 2.1091 -2.2299 0.0442
C 3.4029 -3.4891 -1.4196
H 0.6038 -1.0375 1.0590
C -2.6341 2.1841 2.2695
H 4.6147 -1.7858 -2.1115
O -0.7149 -2.2561 -2.1928
N -0.4015 0.3628 -0.8596
H 2.2003 0.2792 -2.1894
N -3.9474 4.1935 2.1825
O 0.7301 -1.1636 -3.3729

Rotational constants (GHz): 0.687, 0.120, 0.112